**Conformers, calculated (isolated molecules, atoms numbered as in the SMILES, hydrogens last, from a machine-learned potential, ±0.1 kcal/mol)**

C[C@@H](c1ncon1)[C@@]1(C(F)F)CCSC[C@H]1N

| conformer | shape | ΔE (kcal/mol) |
| --- | --- | --- |
| 1 | C1-C2-C3-N4 36°; C1-C2-C8-C9 -74°; C2-C8-C9-F10 159°; C15-C16-N17-H31 -94°; C2 on C8 equatorial; C9 on C8 axial; N17 on C16 axial | 0.00 |
| 2 | C1-C2-C3-N4 63°; C1-C2-C8-C9 -54°; C2-C8-C9-F10 74°; C15-C16-N17-H31 61°; C2 on C8 equatorial; C9 on C8 axial; N17 on C16 axial | 0.12 |
| 3 | C1-C2-C3-N4 55°; C1-C2-C8-C9 -58°; C2-C8-C9-F10 73°; C15-C16-N17-H31 -106°; C2 on C8 equatorial; C9 on C8 axial; N17 on C16 axial | 0.56 |
| 4 | C1-C2-C3-N4 -138°; C1-C2-C8-C9 31°; C2-C8-C9-F10 60°; C15-C16-N17-H31 -69°; C2 on C8 axial; C9 on C8 equatorial; N17 on C16 equatorial; hydrogen bond N17-H···N7 2.27 Å | 1.73 |
| 5 | C1-C2-C3-N4 45°; C1-C2-C8-C9 39°; C2-C8-C9-F10 54°; C15-C16-N17-H31 49°; hydrogen bond N17-H···N4 2.21 Å | 1.98 |

C[C@@H](c1ncon1)[C@]1(C=O)CCCN1[Si](C)(C)C

| conformer | shape | ΔE (kcal/mol) |
| --- | --- | --- |
| 1 | C1-C2-C3-N4 60°; C1-C2-C8-C9 73°; C2-C8-C9-O10 10°; C13-N14-Si15-C16 -172° | 0.00 |
| 2 | C1-C2-C3-N4 -135°; C1-C2-C8-C9 70°; C2-C8-C9-O10 12°; C13-N14-Si15-C16 -168° | 0.67 |
| 3 | C1-C2-C3-N4 52°; C1-C2-C8-C9 68°; C2-C8-C9-O10 11°; C13-N14-Si15-C16 66° | 0.99 |
| 4 | C1-C2-C3-N4 60°; C1-C2-C8-C9 73°; C2-C8-C9-O10 -109°; C13-N14-Si15-C16 -54° | 1.55 |

C[C@@H](c1nn[nH]n1)C(C)(C)CCOC(F)(F)F

| conformer | shape | ΔE (kcal/mol) |
| --- | --- | --- |
| 1 | C1-C2-C3-N4 -134°; C1-C2-C8-C9 64°; C2-C8-C11-C12 -59°; C8-C11-C12-O13 -175°; C11-C12-O13-C14 177° | 0.00 |
| 2 | C1-C2-C3-N4 -139°; C1-C2-C8-C9 60°; C2-C8-C11-C12 -55°; C8-C11-C12-O13 -71°; C11-C12-O13-C14 177° | 0.06 |
| 3 | C1-C2-C3-N4 54°; C1-C2-C8-C9 -173°; C2-C8-C11-C12 -160°; C8-C11-C12-O13 -64°; C11-C12-O13-C14 175° | 0.26 |
| 4 | C1-C2-C3-N4 -135°; C1-C2-C8-C9 -56°; C2-C8-C11-C12 59°; C8-C11-C12-O13 -81°; C11-C12-O13-C14 -178° | 0.60 |
| 5 | C1-C2-C3-N4 -132°; C1-C2-C8-C9 -175°; C2-C8-C11-C12 -172°; C8-C11-C12-O13 -177°; C11-C12-O13-C14 177° | 0.65 |

C[C@@H](c1nn[nH]n1)c1cccc2ccccc12

| conformer | shape | ΔE (kcal/mol) |
| --- | --- | --- |
| 1 | C1-C2-C3-N4 -105°; C1-C2-C8-C9 -13° | 0.00 |
| 2 | C1-C2-C3-N4 60°; C1-C2-C8-C9 -20° | 0.26 |
| 3 | C1-C2-C3-N4 -1°; C1-C2-C8-C9 109° | 0.69 |
| 4 | C1-C2-C3-N4 -179°; C1-C2-C8-C9 109° | 1.03 |

C[C@@H](c1nnc(CCCc2ccncn2)[nH]1)C(F)F

| conformer | shape | ΔE (kcal/mol) |
| --- | --- | --- |
| 1 | C1-C2-C3-N4 -117°; N5-C6-C7-C8 101°; C6-C7-C8-C9 59°; C7-C8-C9-C10 59°; C8-C9-C10-C11 85°; hydrogen bond N16-H···N15 1.98 Å | 0.00 |
| 2 | C1-C2-C3-N4 6°; N5-C6-C7-C8 -178°; C6-C7-C8-C9 68°; C7-C8-C9-C10 -137°; C8-C9-C10-C11 -120°; hydrogen bond N16-H···N15 1.95 Å | 2.34 |
| 3 | C1-C2-C3-N4 -7°; N5-C6-C7-C8 98°; C6-C7-C8-C9 59°; C7-C8-C9-C10 60°; C8-C9-C10-C11 83°; hydrogen bond N16-H···N15 1.99 Å | 2.59 |
| 4 | C1-C2-C3-N4 -110°; N5-C6-C7-C8 99°; C6-C7-C8-C9 -61°; C7-C8-C9-C10 -66°; C8-C9-C10-C11 102° | 3.71 |
| 5 | C1-C2-C3-N4 3°; N5-C6-C7-C8 -8°; C6-C7-C8-C9 -59°; C7-C8-C9-C10 -48°; C8-C9-C10-C11 116° | 4.36 |

C[C@@H](c1nnc(S(=O)(=O)N[C@@H]2CCCNC2)[nH]1)[C@H]1CCCCN1

| conformer | shape | ΔE (kcal/mol) |
| --- | --- | --- |
| 1 | C1-C2-C3-N4 -104°; N5-C6-S7-O8 -58°; C6-S7-N10-C11 -71°; S7-N10-C11-C12 -127°; C1-C2-C18-C19 178°; hydrogen bond N17-H···N23 2.19 Å | 0.00 |
| 2 | C1-C2-C3-N4 21°; N5-C6-S7-O8 -60°; C6-S7-N10-C11 55°; S7-N10-C11-C12 -119°; C1-C2-C18-C19 156°; N10 on C11 equatorial; C2 on C18 equatorial | 0.53 |
| 3 | C1-C2-C3-N4 33°; N5-C6-S7-O8 -148°; C6-S7-N10-C11 74°; S7-N10-C11-C12 -127°; C1-C2-C18-C19 68°; N10 on C11 equatorial; C2 on C18 equatorial | 0.79 |
| 4 | C1-C2-C3-N4 69°; N5-C6-S7-O8 -162°; C6-S7-N10-C11 72°; S7-N10-C11-C12 -125°; C1-C2-C18-C19 63°; N10 on C11 equatorial; C2 on C18 equatorial | 1.09 |
| 5 | C1-C2-C3-N4 -140°; N5-C6-S7-O8 -66°; C6-S7-N10-C11 73°; S7-N10-C11-C12 81°; C1-C2-C18-C19 51°; N10 on C11 equatorial; C2 on C18 equatorial | 3.63 |